**Tautomeric equilibria (computed, gas phase, 298.15 K, ±1.5 kJ/mol)**

| tautomer A | tautomer B | ΔH (A to B) (kJ/mol) | ΔG (A to B) (kJ/mol) |
| --- | --- | --- | --- |
| CC(C)(F)C=C(O)O | CC(C)(F)CC(=O)O | -97.5 | -97.2 |
| CC(C)(F)CC(=N)O | CC(C)(F)CC(N)=O | -54.5 | -55.3 |
| CC(C)(F)C=C(N)O | CC(C)(F)CC(N)=O | -93.2 | -94.6 |
| CC(C)(N)CC(=N)O | CC(C)(N)CC(N)=O | -55.8 | -55.9 |
| CC(C)(N)C=C(N)O | CC(C)(N)CC(N)=O | -82.9 | -84.3 |